**Calculated isomers (isolated molecules, 298.15 K)**

C2H3BrClN (±0.15 kcal/mol):

isomer: ΔH relative to the lowest isomer listed (kcal/mol)
Cl/C=N\CBr: 0.0
Cl/C=N/CBr: 2.3

C7H13NO (±0.19 kcal/mol):

CO[C@@H]1C[N@@]1C1CCC1: 0.0
CO[C@@H]1C[N@]1C1CCC1: 2.2

C9H20N2 (±0.2 kcal/mol):

CN(C)[C@H]1CC[C@H](CN)CC1: 0.0
CN(C)[C@H]1CC[C@@H](CN)CC1: 1.4

C13H10N4O (±0.8 kcal/mol):

O[C@@H](c1ccncn1)c1ccc2cccnc2n1: 0.0
Nc1ccncc1/C=C/c1cc2cnoc2cn1: 39.7